## Geometry, computed (gas phase, Å, at the energy minimum)

### C=C/C=C(/C(=O)CF)c1ccc(F)cc1, C12H10F2O

25
C12H10F2O
C 0.6566 0.9911 -3.3291
C 0.2862 -0.2982 -2.9966
C -0.0788 -0.5607 -1.6814
H 1.4641 -2.7620 2.7342
C 1.3609 -1.5425 1.0116
H 2.7930 -3.0260 1.4768
H -3.1316 1.0267 2.6941
H 0.2817 -1.0694 -3.7522
C -1.5536 0.9250 1.2849
H -1.5325 0.7609 3.4326
C 0.1801 -0.8077 1.4190
C -2.1886 0.4957 2.6017
C 1.9041 -2.4952 1.7825
H -0.1879 -1.0297 2.4124
C -0.0726 0.4482 -0.7160
C -0.4567 0.1303 0.6792
H 0.9609 3.0121 -2.7097
C 0.2936 1.7419 -1.0953
C 0.6673 2.0191 -2.4039
F -2.4372 -0.8639 2.6615
H 1.8120 -1.2926 0.0608
H 0.2870 2.5353 -0.3639
F 1.0157 1.2557 -4.5958
O -1.9429 1.9663 0.7932
H -0.3808 -1.5605 -1.4007

Rotational constants (GHz): 0.925, 0.356, 0.283

### C=C/C=C(\C(=O)CF)c1ccc(F)cc1, C12H10F2O

25
C12H10F2O
C 1.5290 -1.1864 0.4345
H -2.4982 -2.5712 -0.5248
H -2.1355 0.7906 -2.6242
C 2.4693 -1.3683 1.4414
C 0.6239 -0.1231 0.4749
H -1.1792 3.6744 -2.1879
F 3.3918 -0.6368 3.4708
C -1.0370 -1.1557 -1.1399
H -0.0729 2.1250 -0.7233
C -0.3479 0.0614 -0.6226
H 1.6523 1.2647 3.4154
C 1.6084 0.5943 2.5702
F -1.8179 -1.5808 1.0941
H -2.4639 3.0901 -3.3814
H -0.8454 -2.9650 0.0037
H 1.5190 -1.8685 -0.4063
C 0.6738 0.7585 1.5572
C -1.5703 1.5979 -2.1811
C 2.4894 -0.4697 2.4915
H 3.1795 -2.1808 1.4159
C -1.5705 -2.1616 -0.1314
C -1.7498 2.8558 -2.6064
C -0.6148 1.2805 -1.1380
H -0.0419 1.5664 1.6177
O -1.1912 -1.3916 -2.3200

Rotational constants (GHz): 0.983, 0.354, 0.300

### Cc1cc(CCO)on1, C6H9NO2

18
C6H9NO2
C 0.4795 0.0256 -0.2456
C -0.9437 1.4626 2.7984
O 0.3798 -1.0323 0.5862
H 0.4250 -1.2973 -3.4040
H -0.0308 2.1350 -0.0130
H 0.0417 -2.5531 -0.9234
H 1.0105 0.6942 -2.1600
C -0.3668 0.6781 1.6722
H -1.8800 1.9294 2.4971
C 0.1121 -1.2546 -2.3629
O 0.2406 -2.5685 -1.8637
H 2.0042 -0.6400 -1.5667
H -0.2585 2.2514 3.1040
C 0.9870 -0.2492 -1.6149
N -0.1633 -0.6063 1.8055
C 0.0240 1.1365 0.3808
H -0.9302 -0.9215 -2.3360
H -1.1313 0.8100 3.6463

Rotational constants (GHz): 4.579, 0.929, 0.825

### CN(C)[C@H]1CN[C@H](Cl)O[C@H]1C(C)(C)CS(C)(=O)=O, C11H23ClN2O3S

41
C11H23ClN2O3S
H 2.1293 -0.2878 2.2243
H 0.4816 0.0297 2.7494
C 0.6164 -1.0083 0.8627
H 1.1387 -1.8638 -1.0643
H 1.7208 -2.6984 1.6415
C -0.5152 2.9233 -0.3827
C 1.3870 -0.9862 -0.4672
H -1.5146 3.3572 -0.5359
C -0.7600 1.2282 -2.0365
H -4.1357 -0.2454 -1.1120
H 1.1885 1.0114 1.4588
C 0.6858 -2.4110 1.4740
H 0.0110 1.7060 -2.6417
C 3.6500 0.6773 -0.2470
H 4.7322 0.6759 -0.3566
H 3.3684 1.0356 0.7370
H 0.2182 -3.1412 0.8152
H -1.4078 -0.9937 1.4997
H 1.1441 -0.0981 -1.0458
H -2.8979 -2.1962 -1.4972
C -0.8658 -0.6922 0.5955
O -1.3118 -1.5559 -0.4634
C 1.1398 0.0072 1.8790
C -1.2794 0.7608 0.3399
N -3.1439 -0.2243 -0.9255
H -0.2012 3.1350 0.6388
H -0.7495 0.1605 -2.2338
H -3.3060 0.5554 1.0397
O 3.6600 -1.7419 0.6959
H 0.1696 3.4272 -1.0636
H 3.1914 1.2706 -1.0332
O 3.5754 -1.4068 -1.7623
H -1.1263 1.2737 1.2913
S 3.1699 -1.0155 -0.4422
C -2.6576 -1.5196 -0.6872
H 0.1585 -2.4281 2.4288
H -3.1212 1.7406 -0.2601
N -0.4661 1.4924 -0.6318
H -1.7344 1.6206 -2.3502
Cl -3.5462 -2.3367 0.7766
C -2.7960 0.7622 0.0920

Rotational constants (GHz): 0.544, 0.236, 0.197